Calculated bond dissociation enthalpies (isolated molecules, 298.15 K, ±2 kJ/mol)

**CC(N)S(C)=O**

bond  radicals formed        bond dissociation enthalpy (kJ/mol)
C-C   [CH3] + CS(=O)[CH]N    343.8
C-N   C[CH]S(C)=O + [NH2]    364.8
C-S   C[CH]N + C[S]=O        207.8
C-S   CC(N)[S]=O + [CH3]     229.2
C-H   [CH2]C(N)S(C)=O + [H]  419.0
C-H   C[C](N)S(C)=O + [H]    375.2
N-H   CC([NH])S(C)=O + [H]   420.8
C-H   [CH2]S(=O)C(C)N + [H]  417.5

**COc1coc(C(N)=O)n1**

bond  radicals formed              bond dissociation enthalpy (kJ/mol)
C-O   [CH3] + NC(=O)c1nc([O])co1   255.1
C-O   C[O] + NC(=O)c1n[c]co1       450.0
C-C   COc1co[c]n1 + N[C]=O         449.0
C-N   COc1coc([C]=O)n1 + [NH2]     430.4
C-H   [CH2]Oc1coc(C(N)=O)n1 + [H]  412.6
C-H   COc1[c]oc(C(N)=O)n1 + [H]    512.3
N-H   COc1coc(C([NH])=O)n1 + [H]   483.7

**CSCNc1cccc(C(C)(C)C)c1**

bond  radicals formed                   bond dissociation enthalpy (kJ/mol)
C-S   [CH3] + CC(C)(C)c1cccc(NC[S])c1   308.7
C-S   C[S] + [CH2]Nc1cccc(C(C)(C)C)c1   271.2
C-N   [CH2]SC + CC(C)(C)c1cccc([NH])c1  275.1
C-N   CSC[NH] + CC(C)(C)c1c[c]ccc1      419.3
C-C   CSCNc1c[c]ccc1 + C[C](C)C         411.3
C-C   CSCNc1cccc([C](C)C)c1 + [CH3]     317.3
C-H   [CH2]SCNc1cccc(C(C)(C)C)c1 + [H]  392.4
C-H   CS[CH]Nc1cccc(C(C)(C)C)c1 + [H]   367.8
N-H   CSC[N]c1cccc(C(C)(C)C)c1 + [H]    369.1
C-H   CSCNc1[c]ccc(C(C)(C)C)c1 + [H]    472.6
C-H   CSCNc1c[c]cc(C(C)(C)C)c1 + [H]    469.4
C-H   CSCNc1cc[c]c(C(C)(C)C)c1 + [H]    469.9
C-H   [CH2]C(C)(C)c1cccc(NCSC)c1 + [H]  428.3
C-H   CSCNc1[c]c(C(C)(C)C)ccc1 + [H]    462.7

**C#CCNS(=O)(=O)CC(F)(F)F**

bond  radicals formed                    bond dissociation enthalpy (kJ/mol)
C-C   [C]#C + [CH2]NS(=O)(=O)CC(F)(F)F   496.9
C-N   C#C[CH2] + [NH]S(=O)(=O)CC(F)(F)F  326.4
N-S   C#CC[NH] + O=[S](=O)CC(F)(F)F      323.4
C-S   C#CCN[S](=O)=O + [CH2]C(F)(F)F     299.1
C-C   C#CCNS([CH2])(=O)=O + F[C](F)F     406.6
C-F   C#CCNS(=O)(=O)C[C](F)F + [F]       527.5
C-H   [C]#CCNS(=O)(=O)CC(F)(F)F + [H]    560.2
C-H   C#C[CH]NS(=O)(=O)CC(F)(F)F + [H]   356.7
N-H   C#CC[N]S(=O)(=O)CC(F)(F)F + [H]    436.7
C-H   C#CCNS(=O)(=O)[CH]C(F)(F)F + [H]   433.2

**O=C(O)CC(=O)CCCO**

bond  radicals formed              bond dissociation enthalpy (kJ/mol)
C-O   O=[C]CC(=O)CCCO + [OH]       456.0
C-C   O=[C]O + [CH2]C(=O)CCCO      361.6
C-C   [CH2]C(=O)O + O=[C]CCCO      331.1
C-C   O=[C]CC(=O)O + [CH2]CCO      364.5
C-C   [CH2]C(=O)CC(=O)O + [CH2]CO  359.2
C-C   [CH2]CC(=O)CC(=O)O + [CH2]O  370.8
C-O   [CH2]CCC(=O)CC(=O)O + [OH]   400.7
O-H   [O]C(=O)CC(=O)CCCO + [H]     463.3
C-H   O=C(O)[CH]C(=O)CCCO + [H]    384.9
C-H   O=C(O)CC(=O)[CH]CCO + [H]    385.5
C-H   O=C(O)CC(=O)C[CH]CO + [H]    417.2
C-H   O=C(O)CC(=O)CC[CH]O + [H]    398.3
O-H   [O]CCCC(=O)CC(=O)O + [H]     440.9

**C=COC(N)C=C**

bond  radicals formed       bond dissociation enthalpy (kJ/mol)
C-O   [CH]=C + C=CC(N)[O]   422.5
C-O   C=C[O] + C=C[CH]N     206.0
C-N   C=C[CH]OC=C + [NH2]   314.9
C-C   C=CO[CH]N + [CH]=C    410.4
C-H   [CH]=COC(N)C=C + [H]  476.4
C-H   C=[C]OC(N)C=C + [H]   450.6
C-H   C=CO[C](N)C=C + [H]   343.2
N-H   C=COC([NH])C=C + [H]  434.5
C-H   C=[C]C(N)OC=C + [H]   463.8
C-H   [CH]=CC(N)OC=C + [H]  468.1

**CP(C)CCCCCO**

bond  radicals formed         bond dissociation enthalpy (kJ/mol)
C-P   [CH3] + C[P]CCCCCO      309.8
C-P   C[P]C + [CH2]CCCCO      303.2
C-C   [CH2]P(C)C + [CH2]CCCO  350.4
C-C   [CH2]CP(C)C + [CH2]CCO  365.3
C-C   [CH2]CCP(C)C + [CH2]CO  372.8
C-C   [CH2]CCCP(C)C + [CH2]O  360.2
C-O   [CH2]CCCCP(C)C + [OH]   392.8
C-H   [CH2]P(C)CCCCCO + [H]   407.3
C-H   CP(C)[CH]CCCCO + [H]    397.7
C-H   CP(C)C[CH]CCCO + [H]    405.8
C-H   CP(C)CC[CH]CCO + [H]    415.2
C-H   CP(C)CCC[CH]CO + [H]    415.5
C-H   CP(C)CCCC[CH]O + [H]    397.9
O-H   CP(C)CCCCC[O] + [H]     437.1

**CCC1COC(=O)C1**

bond  radicals formed           bond dissociation enthalpy (kJ/mol)
C-C   [CH3] + [CH2]C1COC(=O)C1  378.7
C-C   [CH2]C + O=C1C[CH]CO1     367.5
C-H   [CH2]CC1COC(=O)C1 + [H]   424.7
C-H   C[CH]C1COC(=O)C1 + [H]    414.3
C-H   CC[C]1COC(=O)C1 + [H]     407.3
C-H   CCC1[CH]OC(=O)C1 + [H]    407.1
C-H   CCC1[CH]C(=O)OC1 + [H]    401.1